# Calculated reaction enthalpies from bond strengths (isolated molecules, 298.15 K, bond dissociation enthalpies in kJ/mol, machine-learned potential, ±2 kJ/mol)

COc1cnc(F)nc1 + water (O) → methyl hydroperoxide (COO) + Fc1ncccn1: ΔH 254.8 kJ/mol
  broken: O-C in COc1cnc(F)nc1 428.6, O-H in water (O) 496.4
  formed: O-O in methyl hydroperoxide (COO) 184.3, C-H in Fc1ncccn1 485.9